Conformers of CP(C)[C@@H]1O[C@@H]1NC[C@H]1C[C@H]2O[C@@H](S)NCC[C@@H]2CS1 (calculated, gas phase, atoms numbered as in the SMILES, hydrogens last, ±0.4 kJ/mol)

| conformer | shape | relative energy (kJ/mol) |
| --- | --- | --- |
| 1 | C1-P2-C4-O5 -71°; O5-C6-N7-C8 78°; C6-N7-C8-C9 -72°; N7-C8-C9-C10 172°; O12-C13-S14-H37 -172°; C8 on C9 equatorial; O12 on C11 equatorial; C17 on C18 equatorial | 0.0 |
| 2 | C1-P2-C4-O5 178°; O5-C6-N7-C8 -150°; C6-N7-C8-C9 -178°; N7-C8-C9-C10 -175°; O12-C13-S14-H37 63° | 22.5 |
| 3 | C1-P2-C4-O5 -7°; O5-C6-N7-C8 69°; C6-N7-C8-C9 109°; N7-C8-C9-C10 -56°; O12-C13-S14-H37 53°; C8 on C9 equatorial; O12 on C11 equatorial; C17 on C18 equatorial | 22.5 |
| 4 | C1-P2-C4-O5 -174°; O5-C6-N7-C8 172°; C6-N7-C8-C9 66°; N7-C8-C9-C10 58°; O12-C13-S14-H37 53° | 25.4 |
| 5 | C1-P2-C4-O5 142°; O5-C6-N7-C8 94°; C6-N7-C8-C9 -67°; N7-C8-C9-C10 -41°; O12-C13-S14-H37 -170°; C8 on C9 equatorial; O12 on C11 equatorial; C17 on C18 equatorial | 28.9 |